Calculated enthalpies of homolysis (isolated molecules, 298.15 K, ±0.03 eV):

CC(C)(C)CNC(=O)C(N)c1ccccc1

| bond | radicals formed | enthalpy of homolysis (eV) |
| --- | --- | --- |
| C-C | CC(C)(C)CN[C]=O + N[CH]c1ccccc1 | 3.104 |
| C-N | CC(C)(C)CNC(=O)[CH]c1ccccc1 + amino radical ([NH2]) | 3.219 |
| C-H | CC(C)(C)CNC(=O)[C](N)c1ccccc1 + hydrogen atom ([H]) | 3.365 |
| C-C | tert-butyl radical (C[C](C)C) + [CH2]NC(=O)C(N)c1ccccc1 | 3.569 |
| C-C | methyl radical ([CH3]) + C[C](C)CNC(=O)C(N)c1ccccc1 | 3.840 |
| C-C | CC(C)(C)CNC(=O)[CH]N + phenyl radical ([c]1ccccc1) | 3.912 |
| C-H | CC(C)(C)[CH]NC(=O)C(N)c1ccccc1 + hydrogen atom ([H]) | 4.128 |
| C-N | [CH2]C(C)(C)C + [NH]C(=O)C(N)c1ccccc1 | 4.348 |
| C-N | CC(C)(C)C[NH] + NC([C]=O)c1ccccc1 | 4.360 |
| N-H | CC(C)(C)CNC(=O)C([NH])c1ccccc1 + hydrogen atom ([H]) | 4.399 |
| C-H | [CH2]C(C)(C)CNC(=O)C(N)c1ccccc1 + hydrogen atom ([H]) | 4.426 |
| N-H | CC(C)(C)C[N]C(=O)C(N)c1ccccc1 + hydrogen atom ([H]) | 4.724 |
| C-H | CC(C)(C)CNC(=O)C(N)c1c[c]ccc1 + hydrogen atom ([H]) | 4.887 |
| C-H | CC(C)(C)CNC(=O)C(N)c1cc[c]cc1 + hydrogen atom ([H]) | 4.894 |
| C-H | CC(C)(C)CNC(=O)C(N)c1[c]cccc1 + hydrogen atom ([H]) | 4.923 |

CC(=O)c1cc(Cl)n[nH]1

| bond | radicals formed | enthalpy of homolysis (eV) |
| --- | --- | --- |
| C-C | methyl radical ([CH3]) + O=[C]c1cc(Cl)n[nH]1 | 3.844 |
| C-H | [CH2]C(=O)c1cc(Cl)n[nH]1 + hydrogen atom ([H]) | 4.173 |
| C-Cl | CC(=O)c1c[c]n[nH]1 + chlorine atom ([Cl]) | 4.324 |
| C-C | acetyl radical (C[C]=O) + Clc1c[c][nH]n1 | 4.622 |
| N-H | CC(=O)C1=CC(Cl)=N[N]1 + hydrogen atom ([H]) | 4.638 |
| C-H | CC(=O)c1[c]c(Cl)n[nH]1 + hydrogen atom ([H]) | 5.286 |

CC(Oc1ccccc1)OS(C)(=O)=O

| bond | radicals formed | enthalpy of homolysis (eV) |
| --- | --- | --- |
| C-O | C[CH]OS(C)(=O)=O + phenoxy radical ([O]c1ccccc1) | 3.097 |
| C-S | CC(Oc1ccccc1)O[S](=O)=O + methyl radical ([CH3]) | 3.408 |
| O-S | CC([O])Oc1ccccc1 + C[S](=O)=O | 3.485 |
| C-O | C[CH]Oc1ccccc1 + CS([O])(=O)=O | 3.921 |
| C-C | methyl radical ([CH3]) + CS(=O)(=O)O[CH]Oc1ccccc1 | 4.029 |
| C-H | C[C](Oc1ccccc1)OS(C)(=O)=O + hydrogen atom ([H]) | 4.275 |
| C-O | CC([O])OS(C)(=O)=O + phenyl radical ([c]1ccccc1) | 4.326 |
| C-H | [CH2]C(Oc1ccccc1)OS(C)(=O)=O + hydrogen atom ([H]) | 4.529 |
| C-H | [CH2]S(=O)(=O)OC(C)Oc1ccccc1 + hydrogen atom ([H]) | 4.556 |
| C-H | CC(Oc1c[c]ccc1)OS(C)(=O)=O + hydrogen atom ([H]) | 4.888 |
| C-H | CC(Oc1[c]cccc1)OS(C)(=O)=O + hydrogen atom ([H]) | 4.906 |
| C-H | CC(Oc1cc[c]cc1)OS(C)(=O)=O + hydrogen atom ([H]) | 4.931 |

O=Cc1cccc(CCCc2cnc3nccnc3c2)c1

| bond | radicals formed | enthalpy of homolysis (eV) |
| --- | --- | --- |
| C-C | [CH2]Cc1cccc(C=O)c1 + [CH2]c1cnc2nccnc2c1 | 3.440 |
| C-C | [CH2]c1cccc(C=O)c1 + [CH2]Cc1cnc2nccnc2c1 | 3.462 |
| C-H | O=Cc1cccc(CC[CH]c2cnc3nccnc3c2)c1 + hydrogen atom ([H]) | 3.765 |
| C-H | O=Cc1cccc([CH]CCc2cnc3nccnc3c2)c1 + hydrogen atom ([H]) | 3.786 |
| C-H | O=[C]c1cccc(CCCc2cnc3nccnc3c2)c1 + hydrogen atom ([H]) | 3.975 |
| C-H | O=Cc1cccc(C[CH]Cc2cnc3nccnc3c2)c1 + hydrogen atom ([H]) | 4.246 |
| C-C | formyl radical ([CH]=O) + [c]1cccc(CCCc2cnc3nccnc3c2)c1 | 4.332 |
| C-H | O=Cc1cccc(CCCc2[c]nc3nccnc3c2)c1 + hydrogen atom ([H]) | 4.541 |
| C-C | O=Cc1c[c]ccc1 + [CH2]CCc1cnc2nccnc2c1 | 4.561 |
| C-C | [CH2]CCc1cccc(C=O)c1 + [c]1cnc2nccnc2c1 | 4.602 |
| C-H | O=Cc1cccc(CCCc2cnc3n[c]cnc3c2)c1 + hydrogen atom ([H]) | 4.609 |
| C-H | O=Cc1cccc(CCCc2cnc3nc[c]nc3c2)c1 + hydrogen atom ([H]) | 4.623 |
| C-H | O=Cc1cc[c]c(CCCc2cnc3nccnc3c2)c1 + hydrogen atom ([H]) | 4.880 |
| C-H | O=Cc1c[c]cc(CCCc2cnc3nccnc3c2)c1 + hydrogen atom ([H]) | 4.889 |
| C-H | O=Cc1[c]c(CCCc2cnc3nccnc3c2)ccc1 + hydrogen atom ([H]) | 4.891 |
| C-H | O=Cc1cccc(CCCc2[c]c3nccnc3nc2)c1 + hydrogen atom ([H]) | 4.911 |
| C-H | O=Cc1[c]ccc(CCCc2cnc3nccnc3c2)c1 + hydrogen atom ([H]) | 4.966 |